# Conformers (computed, gas phase, atoms numbered as in the SMILES, hydrogens last, machine-learned potential, ±0.1 kcal/mol)

## O[C@H](CC(F)(F)F)[C@@H](O)c1ccncc1

| conformer | shape | relative energy (kcal/mol) |
| --- | --- | --- |
| 1 | H16-O1-C2-C3 -53°; O1-C2-C3-C4 75°; C2-C3-C4-F5 -177°; O1-C2-C8-O9 60°; C2-C8-O9-H21 -52° | 0.00 |
| 2 | H16-O1-C2-C3 176°; O1-C2-C3-C4 161°; C2-C3-C4-F5 180°; O1-C2-C8-O9 -55°; C2-C8-O9-H21 176° | 1.68 |
| 3 | H16-O1-C2-C3 -60°; O1-C2-C3-C4 75°; C2-C3-C4-F5 -57°; O1-C2-C8-O9 177°; C2-C8-O9-H21 173° | 2.12 |
| 4 | H16-O1-C2-C3 -65°; O1-C2-C3-C4 78°; C2-C3-C4-F5 -55°; O1-C2-C8-O9 -54°; C2-C8-O9-H21 40°; hydrogen bond O9-H···O1 2.13 Å | 2.20 |
| 5 | H16-O1-C2-C3 63°; O1-C2-C3-C4 162°; C2-C3-C4-F5 65°; O1-C2-C8-O9 -58°; C2-C8-O9-H21 36°; hydrogen bond O9-H···O1 2.22 Å | 2.91 |

## O[C@@H](CC(F)F)[C@@H](O)C(F)F

| conformer | shape | relative energy (kcal/mol) |
| --- | --- | --- |
| 1 | H12-O1-C2-C3 -177°; O1-C2-C3-C4 60°; C2-C3-C4-F5 -172°; O1-C2-C7-O8 62°; C2-C7-O8-H18 180° | 0.00 |
| 2 | H12-O1-C2-C3 47°; O1-C2-C3-C4 -74°; C2-C3-C4-F5 176°; O1-C2-C7-O8 -58°; C2-C7-O8-H18 45°; hydrogen bond O8-H···O1 2.21 Å | 0.08 |
| 3 | H12-O1-C2-C3 172°; O1-C2-C3-C4 -156°; C2-C3-C4-F5 -64°; O1-C2-C7-O8 -45°; C2-C7-O8-H18 34°; hydrogen bond O8-H···O1 2.13 Å | 0.31 |
| 4 | H12-O1-C2-C3 -172°; O1-C2-C3-C4 54°; C2-C3-C4-F5 70°; O1-C2-C7-O8 53°; C2-C7-O8-H18 -174°; hydrogen bond O1-H···O8 2.11 Å | 0.96 |
| 5 | H12-O1-C2-C3 -95°; O1-C2-C3-C4 63°; C2-C3-C4-F5 -170°; O1-C2-C7-O8 -42°; C2-C7-O8-H18 -93°; hydrogen bond O1-H···O8 2.06 Å | 1.18 |

## O[C@H](C(F)F)[C@@H](O)CC(F)F

| conformer | shape | relative energy (kcal/mol) |
| --- | --- | --- |
| 1 | H12-O1-C2-C3 -52°; O1-C2-C3-F4 51°; O1-C2-C6-O7 59°; C2-C6-O7-H16 -57°; C2-C6-C8-C9 172° | 0.00 |
| 2 | H12-O1-C2-C3 -62°; O1-C2-C3-F4 -179°; O1-C2-C6-O7 -167°; C2-C6-O7-H16 -59°; C2-C6-C8-C9 180° | 1.72 |
| 3 | H12-O1-C2-C3 -157°; O1-C2-C3-F4 176°; O1-C2-C6-O7 -166°; C2-C6-O7-H16 -58°; C2-C6-C8-C9 -62° | 1.82 |
| 4 | H12-O1-C2-C3 82°; O1-C2-C3-F4 176°; O1-C2-C6-O7 60°; C2-C6-O7-H16 -173°; C2-C6-C8-C9 161°; hydrogen bond O1-H···O7 2.20 Å | 2.02 |
| 5 | H12-O1-C2-C3 -180°; O1-C2-C3-F4 180°; O1-C2-C6-O7 -62°; C2-C6-O7-H16 171°; C2-C6-C8-C9 175° | 2.22 |

## O[C@@H](CC(F)F)[C@@H](O)OC(F)(F)F

| conformer | shape | relative energy (kcal/mol) |
| --- | --- | --- |
| 1 | H14-O1-C2-C3 171°; O1-C2-C3-C4 172°; C2-C3-C4-F5 170°; O1-C2-C7-O8 -58°; C2-C7-O8-H20 43° | 0.00 |
| 2 | H14-O1-C2-C3 54°; O1-C2-C3-C4 -74°; C2-C3-C4-F5 57°; O1-C2-C7-O8 -51°; C2-C7-O8-H20 44°; hydrogen bond O8-H···O1 2.13 Å | 0.46 |
| 3 | H14-O1-C2-C3 54°; O1-C2-C3-C4 -76°; C2-C3-C4-F5 56°; O1-C2-C7-O8 170°; C2-C7-O8-H20 -173° | 0.49 |
| 4 | H14-O1-C2-C3 -177°; O1-C2-C3-C4 -154°; C2-C3-C4-F5 61°; O1-C2-C7-O8 59°; C2-C7-O8-H20 -168° | 0.90 |
| 5 | H14-O1-C2-C3 -62°; O1-C2-C3-C4 -161°; C2-C3-C4-F5 57°; O1-C2-C7-O8 176°; C2-C7-O8-H20 -170° | 0.97 |